Geometry and vibrations (calculated, isolated molecules, Å, at the energy minimum)

N=C(S)CB(O)O, C2H6BNO2S

13
N=C(S)CB(O)O C2H6BNO2S
N 0.833 -0.719 -1.485
C 1.017 -0.641 -0.226
S 2.446 -1.376 0.525
C 0.047 0.067 0.673
B -1.225 0.729 -0.016
O -1.474 0.686 -1.342
O -2.087 1.368 0.826
H 1.569 -1.226 -1.968
H 2.165 -1.022 1.783
H -0.293 -0.637 1.438
H 0.587 0.838 1.229
H -0.758 0.192 -1.780
H -2.827 1.742 0.343

Vibrational wavenumbers, cm⁻¹: 49, 86, 197, 218, 294, 352, 385, 437, 504, 520, 604, 763, 800, 813, 870, 909, 913, 1022, 1035, 1149, 1192, 1261, 1330, 1417, 1435, 1464, 1660, 2718, 3034, 3070, 3486, 3543, 3855
Zero-point energy: 59.2 kcal/mol
Entropy at 298.15 K (vibrations below 60 cm^-1 counted as 60): 371.4 J/(mol K)
Rotational constants (GHz): 5.037, 1.095, 0.904

N=C(S)CN, C2H6N2S

11
N=C(S)CN C2H6N2S
N 0.780 -0.775 -1.790
C 0.173 -0.669 -0.679
S -1.076 -1.789 -0.118
C 0.583 0.433 0.272
N -0.556 1.031 0.959
H 0.451 -1.575 -2.327
H -1.461 -1.001 0.898
H 1.228 -0.019 1.027
H 1.184 1.130 -0.314
H -1.065 1.643 0.335
H -0.240 1.593 1.736

Vibrational wavenumbers, cm⁻¹: 98, 230, 259, 403, 408, 428, 582, 633, 841, 873, 900, 967, 1052, 1116, 1177, 1301, 1333, 1412, 1495, 1660, 1668, 2660, 3040, 3091, 3465, 3515, 3605
Zero-point energy: 54.6 kcal/mol
Entropy at 298.15 K (vibrations below 60 cm^-1 counted as 60): 324.0 J/(mol K)
Rotational constants (GHz): 5.150, 3.475, 2.199

N=C(S)CO, C2H5NOS

10
N=C(S)CO C2H5NOS
N -0.098 1.591 0.115
C 0.208 0.388 0.372
S 1.189 -0.111 1.752
C -0.292 -0.694 -0.552
O -1.053 -0.166 -1.598
H 0.275 2.259 0.783
H 1.154 -1.423 1.492
H -0.889 -1.398 0.036
H 0.572 -1.238 -0.945
H -1.066 0.792 -1.455

Vibrational wavenumbers, cm⁻¹: 112, 192, 260, 373, 390, 453, 491, 807, 855, 895, 1006, 1041, 1136, 1249, 1274, 1354, 1470, 1506, 1678, 2703, 3013, 3044, 3500, 3693
Zero-point energy: 46.5 kcal/mol
Entropy at 298.15 K (vibrations below 60 cm^-1 counted as 60): 323.6 J/(mol K)
Rotational constants (GHz): 9.057, 2.471, 1.965

N=C(S)COc1ccccc1, C8H9NOS

20
N=C(S)COc1ccccc1 C8H9NOS
N 3.071 0.322 -1.259
C 2.145 -0.545 -1.221
S 1.284 -1.150 -2.639
C 1.802 -1.170 0.116
O 0.436 -1.477 0.282
C -0.426 -0.426 0.474
C -1.760 -0.781 0.667
C -2.711 0.204 0.870
C -2.343 1.548 0.883
C -1.014 1.890 0.688
C -0.043 0.910 0.481
H 3.270 0.634 -2.208
H 0.387 -1.868 -1.952
H 2.170 -0.508 0.900
H 2.319 -2.125 0.186
H -2.025 -1.829 0.659
H -3.744 -0.077 1.020
H -3.086 2.316 1.041
H -0.715 2.928 0.692
H 0.983 1.204 0.319

Vibrational wavenumbers, cm⁻¹: 40, 48, 88, 178, 262, 278, 290, 378, 404, 420, 456, 517, 551, 610, 636, 640, 704, 766, 796, 838, 878, 908, 916, 981, 999, 1015, 1026, 1046, 1063, 1105, 1110, 1172, 1200, 1249, 1288, 1318, 1333, 1363, 1386, 1490, 1497, 1534, 1640, 1652, 1665, 2699, 3064, 3124, 3186, 3193, 3205, 3213, 3219, 3467
Zero-point energy: 97.4 kcal/mol
Entropy at 298.15 K (vibrations below 60 cm^-1 counted as 60): 417.9 J/(mol K)
Rotational constants (GHz): 1.883, 0.582, 0.549

N=C([SiH3])CC(N)=O, C3H8N2OSi

15
N=C([SiH3])CC(N)=O C3H8N2OSi
N -0.731 2.147 0.544
C -0.324 0.933 0.564
Si 0.975 0.313 1.807
C -0.945 0.004 -0.452
C 0.072 -0.963 -1.008
N -0.135 -1.389 -2.273
O 1.011 -1.351 -0.330
H -0.282 2.685 1.287
H 0.902 1.350 2.867
H 2.342 0.330 1.270
H 0.622 -0.984 2.405
H -1.703 -0.602 0.054
H -1.444 0.586 -1.225
H -0.877 -1.021 -2.835
H 0.518 -2.036 -2.675

Vibrational wavenumbers, cm⁻¹: 48, 59, 140, 219, 254, 288, 376, 381, 437, 512, 606, 622, 650, 677, 728, 876, 919, 929, 964, 989, 1000, 1073, 1109, 1198, 1275, 1359, 1423, 1456, 1624, 1635, 1750, 2203, 2275, 2290, 3032, 3104, 3419, 3610, 3752
Zero-point energy: 70.4 kcal/mol
Entropy at 298.15 K (vibrations below 60 cm^-1 counted as 60): 383.9 J/(mol K)
Rotational constants (GHz): 3.512, 1.566, 1.138

N=C([SiH3])CCc1ccccc1, C9H13NSi

24
N=C([SiH3])CCc1ccccc1 C9H13NSi
N 0.059 -1.764 2.517
C -0.576 -0.860 1.864
Si -0.389 0.988 2.221
C -1.503 -1.334 0.767
C -0.716 -1.690 -0.504
C 0.042 -0.510 -1.048
C -0.622 0.485 -1.766
C 0.052 1.619 -2.204
C 1.407 1.773 -1.929
C 2.082 0.783 -1.224
C 1.402 -0.350 -0.788
H 0.676 -1.346 3.214
H 0.661 1.126 3.250
H -1.671 1.501 2.747
H -0.035 1.748 1.008
H -2.031 -2.218 1.124
H -2.243 -0.565 0.532
H -1.413 -2.064 -1.256
H -0.024 -2.497 -0.261
H -1.677 0.370 -1.984
H -0.478 2.378 -2.761
H 1.933 2.655 -2.268
H 3.136 0.892 -1.014
H 1.929 -1.118 -0.236

Vibrational wavenumbers, cm⁻¹: 44, 52, 54, 115, 127, 180, 236, 305, 352, 399, 411, 440, 500, 558, 628, 628, 657, 712, 722, 762, 782, 861, 880, 915, 928, 942, 951, 964, 983, 988, 1005, 1019, 1021, 1050, 1074, 1104, 1170, 1180, 1199, 1222, 1236, 1319, 1338, 1354, 1367, 1383, 1486, 1487, 1498, 1533, 1621, 1632, 1654, 2242, 2249, 2267, 3034, 3049, 3092, 3105, 3163, 3174, 3186, 3195, 3207, 3424
Zero-point energy: 122.1 kcal/mol
Entropy at 298.15 K (vibrations below 60 cm^-1 counted as 60): 444.1 J/(mol K)
Rotational constants (GHz): 1.485, 0.693, 0.615